Computed vibrations (isolated molecules, harmonic)

**Cc1ccc(-c2cncs2)cc1, C10H9NS**

Vibrational wavenumbers, cm⁻¹: 28, 44, 73, 114, 191, 285, 308, 344, 400, 412, 492, 555, 580, 616, 647, 668, 725, 768, 804, 808, 832, 849, 878, 885, 963, 984, 986, 1010, 1041, 1065, 1134, 1145, 1206, 1243, 1247, 1282, 1306, 1338, 1348, 1418, 1434, 1446, 1496, 1500, 1532, 1576, 1615, 1664, 3039, 3106, 3129, 3171, 3174, 3187, 3195, 3225, 3230
Zero-point energy: 102.6 kcal/mol
Entropy at 298.15 K (vibrations below 60 cm^-1 counted as 60): 427.2 J/(mol K)
Rotational constants (GHz): 2.797, 0.426, 0.377

**Cc1ccc([C@@H]2CC[C@@H](C(=O)O)C2=O)cc1, C13H14O3**

Vibrational wavenumbers, cm⁻¹: 18, 27, 31, 55, 87, 119, 155, 204, 238, 246, 289, 353, 356, 408, 412, 430, 471, 521, 557, 579, 615, 649, 682, 727, 740, 769, 778, 809, 828, 849, 872, 896, 929, 958, 963, 981, 996, 1011, 1038, 1041, 1065, 1111, 1131, 1159, 1168, 1177, 1205, 1220, 1230, 1245, 1266, 1294, 1299, 1308, 1328, 1341, 1353, 1375, 1418, 1434, 1446, 1497, 1501, 1502, 1512, 1558, 1624, 1667, 1777, 1839, 3005, 3014, 3040, 3048, 3069, 3107, 3122, 3130, 3139, 3161, 3167, 3182, 3185, 3555
Zero-point energy: 153.9 kcal/mol
Entropy at 298.15 K (vibrations below 60 cm^-1 counted as 60): 506.3 J/(mol K)
Rotational constants (GHz): 1.575, 0.241, 0.228

**Cc1ccc([C@@H]2CC[C@H](C(=O)O)C2=O)cc1, C13H14O3**

Vibrational wavenumbers, cm⁻¹: 24, 26, 31, 61, 88, 108, 164, 195, 226, 275, 315, 343, 351, 412, 423, 437, 509, 527, 555, 614, 626, 639, 655, 713, 732, 742, 781, 814, 826, 850, 861, 902, 918, 956, 965, 982, 989, 1010, 1040, 1065, 1074, 1079, 1128, 1142, 1154, 1195, 1206, 1214, 1218, 1244, 1261, 1285, 1302, 1317, 1334, 1344, 1348, 1375, 1418, 1419, 1446, 1493, 1497, 1502, 1508, 1558, 1624, 1667, 1776, 1839, 3006, 3040, 3050, 3061, 3071, 3107, 3124, 3128, 3141, 3163, 3166, 3181, 3184, 3595
Zero-point energy: 154.0 kcal/mol
Entropy at 298.15 K (vibrations below 60 cm^-1 counted as 60): 505.2 J/(mol K)
Rotational constants (GHz): 1.224, 0.277, 0.260

**CC(=O)[C@H]1C=C[C@@H](Oc2ccccc2)C=C1, C14H14O2**

Vibrational wavenumbers, cm⁻¹: 14, 37, 50, 62, 110, 145, 175, 189, 230, 266, 302, 341, 418, 420, 446, 490, 516, 565, 574, 590, 613, 618, 628, 704, 731, 759, 764, 833, 834, 852, 899, 919, 924, 978, 992, 995, 997, 1003, 1005, 1014, 1021, 1038, 1051, 1066, 1104, 1133, 1170, 1186, 1201, 1211, 1230, 1263, 1267, 1327, 1348, 1356, 1361, 1391, 1397, 1426, 1448, 1468, 1483, 1491, 1531, 1635, 1650, 1688, 1727, 1773, 3020, 3046, 3057, 3116, 3161, 3165, 3165, 3183, 3186, 3187, 3190, 3204, 3211, 3217
Zero-point energy: 153.7 kcal/mol
Entropy at 298.15 K (vibrations below 60 cm^-1 counted as 60): 499.3 J/(mol K)
Rotational constants (GHz): 1.364, 0.253, 0.244

**C[Si](C)(C)[C@@H]1C[C@H](Cl)S[C@@H]1NO, C7H16ClNOSSi**

Vibrational wavenumbers, cm⁻¹: 33, 56, 79, 100, 144, 150, 160, 163, 179, 196, 201, 213, 232, 237, 257, 305, 356, 373, 463, 473, 568, 622, 662, 664, 681, 694, 702, 708, 767, 775, 786, 824, 840, 864, 869, 882, 905, 997, 1025, 1033, 1074, 1149, 1181, 1199, 1221, 1244, 1284, 1288, 1295, 1299, 1316, 1356, 1373, 1415, 1456, 1460, 1463, 1468, 1472, 1479, 1493, 1498, 3002, 3025, 3027, 3031, 3065, 3087, 3105, 3106, 3107, 3109, 3114, 3122, 3131, 3138, 3469, 3577
Zero-point energy: 142.9 kcal/mol
Entropy at 298.15 K (vibrations below 60 cm^-1 counted as 60): 525.0 J/(mol K)
Rotational constants (GHz): 0.990, 0.405, 0.366

**COC(=S)Cc1ccco1, C7H8O2S**

Vibrational wavenumbers, cm⁻¹: 9, 43, 73, 175, 204, 257, 264, 312, 375, 537, 598, 610, 648, 733, 747, 792, 831, 880, 895, 906, 953, 1026, 1046, 1104, 1141, 1180, 1182, 1206, 1241, 1254, 1283, 1331, 1354, 1427, 1464, 1486, 1490, 1500, 1546, 1639, 3059, 3070, 3142, 3154, 3180, 3259, 3270, 3292
Zero-point energy: 87.4 kcal/mol
Entropy at 298.15 K (vibrations below 60 cm^-1 counted as 60): 411.6 J/(mol K)
Rotational constants (GHz): 2.192, 0.717, 0.613